## Conformers of C/C(=C/C(=O)O)C1CCC1 (computed, gas phase, atoms numbered as in the SMILES, hydrogens last, ±0.1 kcal/mol)

conformer,shape,relative energy (kcal/mol)
1,C2-C3-C4-O5 8°; C3-C4-O6-H15 -180°; C1-C2-C7-C8 88°,0.00
2,C2-C3-C4-O5 0°; C3-C4-O6-H15 180°; C1-C2-C7-C8 -5°,1.87
3,C2-C3-C4-O5 -1°; C3-C4-O6-H15 -180°; C1-C2-C7-C8 -124°,2.70
4,C2-C3-C4-O5 -178°; C3-C4-O6-H15 180°; C1-C2-C7-C8 2°,3.72